**Deprotonation enthalpies of CCC(=S)OCS(C)=O (computed, isolated molecules, 298.15 K, ±2 kJ/mol)**

| ion formed | atom | deprotonation enthalpy (kJ/mol) |
| --- | --- | --- |
| CCC(=S)O[CH-]S(C)=O | C | 1509 |
| [CH2-]S(=O)COC(=S)CC | C | 1531 |